## Computed binding of pairs of molecules (isolated molecules, best geometry found, against the relaxed molecules far apart, machine-learned potential, ±0.004 eV)

pair: energy gained on contact (eV) | closest contact
CCCC=C=O with CC: 0.087 | H···H 2.42 Å
C=C[C@@H](Br)CC with c1ccccc1: 0.218 | H···C 2.71 Å
[Cl-] with CC=O: 0.554 | Cl···H 2.68 Å

22
CCCC=C=O and CC, energy gained on contact 0.087 eV
C 0.2409 1.5434 -1.9376
C 0.7829 1.2275 -0.5516
C -0.3067 1.2903 0.5140
C 0.2104 0.9946 1.8997
C 0.1898 1.8879 2.8615
O 0.1610 2.6887 3.7067
H -0.1870 2.5459 -1.9658
H 1.0241 1.4926 -2.6923
H -0.5442 0.8420 -2.2223
H 1.2324 0.2315 -0.5419
H 1.5764 1.9289 -0.2887
H -1.0966 0.5773 0.2630
H -0.7694 2.2790 0.5016
H 0.6413 0.0347 2.1436
C -0.1621 -2.4726 0.5129
C -0.6273 -2.4174 -0.9352
H -0.2261 -3.4850 0.9085
H 0.8742 -2.1477 0.6065
H -0.7713 -1.8311 1.1490
H -0.5546 -1.4073 -1.3364
H -1.6643 -2.7366 -1.0277
H -0.0237 -3.0667 -1.5677

8
[Cl-] and CC=O, energy gained on contact 0.554 eV
Cl -0.7031 -0.6093 -2.7544
C -0.5100 -0.0057 0.5863
C 0.9107 0.2098 0.1776
O 1.8074 0.4626 0.9615
H -0.8440 -0.9643 0.1905
H -1.1328 0.7284 0.0747
H -0.6154 0.0593 1.6672
H 1.0872 0.1191 -0.9035